Calculated geometry (isolated molecules, Å, at the energy minimum)

OCCc1ccc2cnnc(C(F)(F)F)c2n1, C10H8F3N3O

25
C10H8F3N3O
C -1.17 -1.24 1.18
H 2.42 1.70 -0.60
C 2.44 -0.43 -0.90
H 3.53 1.15 -1.85
C 1.01 -1.95 0.53
H -0.29 -3.14 1.74
H -2.66 -2.26 2.39
H 3.28 -0.64 -0.23
O 1.62 1.25 -2.46
C -0.14 -2.22 1.20
C 2.54 1.00 -1.43
C -1.85 2.20 -0.24
H 2.52 -1.13 -1.73
C -2.00 0.89 0.49
F -1.60 2.00 -1.54
H 0.75 1.28 -2.04
N -3.14 0.70 1.11
C -2.42 -1.36 1.83
C 1.16 -0.71 -0.16
F -2.94 2.95 -0.16
N 0.22 0.20 -0.19
H 1.83 -2.66 0.52
C -0.94 -0.06 0.48
F -0.83 2.91 0.25
N -3.36 -0.45 1.80

Rotational constants (GHz): 0.616, 0.468, 0.284

CC#C[C@H]1C(=O)NC(=O)[C@H]1Cc1ccccc1, C14H13NO2

30
C14H13NO2
C -1.23 -1.05 -1.22
C -1.95 0.27 -0.92
H 0.89 3.63 2.52
C 1.73 1.90 -0.27
H -2.05 -3.99 2.22
C 1.62 2.97 0.61
H 2.03 3.93 0.34
C -0.24 0.78 -2.43
H -1.72 2.15 -1.85
C -1.15 -1.98 -0.12
C 0.58 0.49 1.30
N -1.38 1.21 -1.78
C 1.30 -0.49 -0.93
H -1.85 -1.50 -2.01
C 1.21 0.65 0.06
H 1.41 -1.44 -0.41
H 0.37 -1.26 -2.71
C 0.46 1.56 2.18
O -2.86 0.48 -0.16
C -1.04 -3.75 1.87
C 0.98 2.80 1.84
C 0.10 -0.60 -1.88
O 0.39 1.42 -3.23
H -0.47 -3.35 2.71
H -0.03 1.42 3.13
H -0.57 -4.68 1.55
H 2.19 -0.34 -1.55
C -1.10 -2.79 0.78
H 0.17 -0.48 1.57
H 2.22 2.04 -1.22

Rotational constants (GHz): 0.602, 0.438, 0.340

CC(=O)[C@H]1CCN(C2CC2)C(=O)C1, C10H15NO2

28
C10H15NO2
C 0.55 -1.15 0.20
C -0.81 1.34 -0.34
H -1.94 -1.57 -3.30
C 1.83 -0.10 1.94
C 1.63 -0.99 3.12
C -0.53 -1.06 -0.87
H 0.35 1.95 1.36
C -1.92 0.37 -2.39
C -1.88 -0.52 -3.60
O -2.88 1.06 -2.14
H 0.59 0.94 3.44
N 0.78 -0.03 0.95
H -1.46 -1.38 -0.40
H 1.29 1.72 -0.10
C -0.71 0.34 -1.47
H 2.84 -0.03 1.54
H 0.17 0.56 -2.09
H 2.49 -1.52 3.49
C 0.45 1.32 0.48
H -2.72 -0.29 -4.25
H -0.94 -0.39 -4.14
H 0.70 -1.53 3.15
H -1.68 1.10 0.28
H -0.27 -1.81 -1.61
H 2.38 1.01 3.77
H -0.97 2.35 -0.73
C 1.56 0.51 3.28
O 1.11 -2.21 0.41

Rotational constants (GHz): 1.902, 0.438, 0.378

O=C1[C@H](O)CC[C@H]1[C@@H]1CO1, C7H10O3

20
C7H10O3
H -0.24 -2.28 -1.05
O -2.12 1.85 -1.03
H -2.16 2.30 -0.18
H 0.84 -0.96 -1.50
C -1.02 0.98 -0.97
O 2.24 0.39 0.49
H 2.81 0.09 2.52
O -0.93 1.33 1.41
C 0.03 -0.73 0.48
H -0.13 1.43 -1.43
C -0.64 0.64 0.46
H -0.57 -1.35 1.15
H -1.24 -0.38 -2.66
C 1.44 -0.69 0.99
H 1.95 -1.65 0.96
C 1.96 0.32 1.90
H 1.29 1.09 2.27
C -0.08 -1.20 -0.98
H -2.20 -0.78 -1.24
C -1.24 -0.39 -1.58

Rotational constants (GHz): 2.322, 1.086, 0.871

O=C1[C@@H](O)CC[C@H]1[C@H]1CO1, C7H10O3

20
C7H10O3
O 0.85 -1.91 -1.30
H -1.89 -1.84 -0.18
C -1.05 0.66 0.29
H -0.47 0.55 -1.83
H 0.15 -3.30 0.28
H -1.85 -0.58 1.93
C -0.92 -1.72 0.31
O 1.75 1.24 0.58
C 1.29 0.92 -0.73
H 2.05 0.44 -1.35
H -0.78 1.59 0.79
H 0.65 2.93 -0.10
O -0.50 -2.93 0.88
H -0.08 -0.49 1.85
C -1.00 -0.53 1.26
C 0.05 -1.21 -0.74
C -0.08 0.30 -0.84
H -2.06 0.78 -0.10
H 2.39 2.83 -0.68
C 1.51 2.31 -0.34

Rotational constants (GHz): 2.470, 1.010, 0.868